Calculated positions (bohr), relaxed positions (bohr), forces (hartree/bohr, ±0.00018) and work on the way back, half of force times distance (hartree), distorted molecules. Atoms in the order of the SMILES, hydrogens last

**O=C(/C=C\Oc1ccccc1)CBr**

atom x y z x0 y0 z0 Fx Fy Fz work
O1 -6.018 -6.200 0.678 -5.864 -6.472 0.623 0.0853 -0.0171 0.0004 0.0089
C2 -3.880 -5.074 0.435 -4.152 -4.955 0.404 -0.1915 0.0878 -0.0095 0.0314
C3 -4.702 -2.290 -0.035 -4.719 -2.272 -0.052 -0.0104 0.0214 -0.0098 0.0004
C4 -3.377 -0.248 -0.792 -3.116 -0.407 -0.642 0.0831 -0.2565 0.0530 0.0352
O5 -0.740 -0.803 -0.752 -0.625 -0.773 -1.088 0.0060 -0.0109 -0.0458 0.0079
C6 0.927 1.154 -0.872 0.960 1.261 -0.677 -0.0868 0.0785 0.1326 0.0157
C7 0.201 2.997 1.514 0.553 2.954 1.285 0.4482 0.1644 -0.3549 0.1160
C8 2.348 4.950 1.359 2.253 4.932 1.624 -0.1673 0.0007 0.1464 0.0273
C9 4.138 5.224 -0.247 4.335 5.187 0.044 0.0902 -0.0293 -0.0558 0.0013
C10 4.638 3.234 -2.093 4.727 3.447 -1.889 0.0341 0.1365 0.0622 0.0224
C11 2.874 1.641 -2.450 3.037 1.475 -2.263 -0.0397 -0.1796 -0.0825 0.0040
C12 -1.399 -5.736 0.553 -1.451 -5.863 0.638 0.0985 -0.0978 0.0408 0.0054
Br13 0.015 -4.654 4.039 0.005 -4.571 3.755 -0.0114 -0.0026 -0.0213 0.0030
H14 -6.752 -1.975 0.146 -6.698 -1.792 0.079 0.0130 -0.0092 -0.0013 -0.0004
H15 -3.551 1.422 -0.988 -3.769 1.519 -0.890 -0.0484 0.2190 -0.0310 0.0144
H16 -0.949 2.322 2.265 -1.029 2.700 2.551 -0.3221 -0.1649 0.2377 0.0157
H17 2.215 6.447 2.952 1.955 6.257 3.149 0.0041 -0.0253 -0.0265 -0.0007
H18 5.581 6.552 0.437 5.652 6.721 0.324 -0.0032 -0.0034 -0.0209 0.0008
H19 6.304 3.589 -3.000 6.349 3.628 -3.119 0.0378 -0.0097 -0.0348 0.0027
H20 3.234 -0.235 -3.859 3.296 0.111 -3.760 -0.0095 0.0558 0.0310 0.0109
H21 -1.285 -7.976 0.831 -1.448 -7.905 0.782 0.0040 0.0504 -0.0147 0.0018
H22 -0.041 -4.852 -0.748 -0.249 -5.183 -0.875 -0.0140 -0.0082 0.0049 0.0025

Sum of the work: 0.3264 hartree. Energy above the relaxed shape: 0.3309 hartree

**C#CC/C(=C\C#N)C1CC1**

atom x y z x0 y0 z0 Fx Fy Fz work
C1 3.016 3.299 4.528 3.018 3.332 4.501 -0.0013 -0.0153 -0.0307 0.0002
C2 2.926 2.239 2.479 2.945 2.297 2.474 0.0059 0.0168 0.0270 0.0005
C3 2.833 1.020 0.006 2.828 1.030 0.020 -0.0060 0.0090 -0.0200 -0.0001
C4 0.543 -0.733 -0.183 0.603 -0.747 -0.167 0.0340 0.0034 -0.0005 0.0010
C5 0.905 -3.151 -0.821 0.884 -3.183 -0.809 -0.0336 0.0030 0.0073 0.0003
C6 3.237 -4.235 -1.357 3.288 -4.275 -1.371 0.0688 -0.0323 -0.0192 0.0025
N7 5.210 -5.173 -1.865 5.231 -5.170 -1.836 -0.0469 0.0222 0.0128 -0.0003
C8 -1.903 0.373 0.338 -1.903 0.390 0.328 -0.0129 0.0241 0.0178 0.0001
C9 -3.309 1.614 -1.853 -3.301 1.616 -1.842 -0.0006 0.0012 0.0119 0.0001
C10 -4.302 -0.727 -0.634 -4.308 -0.748 -0.634 -0.0073 -0.0064 0.0050 0.0001
H11 3.141 4.263 6.276 3.105 4.247 6.283 -0.0004 0.0004 0.0028 0.0000
H12 2.607 2.532 -1.511 2.638 2.464 -1.455 0.0041 -0.0167 0.0182 0.0011
H13 4.604 -0.028 -0.403 4.591 0.024 -0.321 -0.0111 0.0074 0.0042 0.0004
H14 -0.750 -4.348 -0.834 -0.726 -4.431 -0.921 0.0027 -0.0053 -0.0029 0.0004
H15 -1.986 1.454 2.160 -2.011 1.400 2.102 0.0004 -0.0122 -0.0206 0.0009
H16 -2.521 1.436 -3.695 -2.475 1.425 -3.700 0.0057 -0.0017 -0.0094 0.0002
H17 -4.216 3.386 -1.470 -4.252 3.382 -1.483 -0.0028 0.0031 0.0009 0.0000
H18 -5.962 -0.604 0.573 -5.955 -0.591 0.557 0.0046 -0.0005 -0.0045 0.0000
H19 -4.131 -2.447 -1.717 -4.206 -2.465 -1.727 -0.0033 -0.0002 -0.0001 0.0001

Sum of the work: 0.0077 hartree. Energy above the relaxed shape: 0.0077 hartree

**C#C/C=C/OCC(=C)SC**

atom x y z x0 y0 z0 Fx Fy Fz work
C1 7.784 -5.598 -1.793 7.685 -5.362 -1.493 -0.3165 0.2070 0.0873 0.0532
C2 5.776 -4.044 -1.076 5.849 -4.124 -0.939 0.1203 -0.1091 -0.0526 0.0052
C3 3.465 -2.441 -0.454 3.720 -2.620 -0.279 0.1143 -0.0608 -0.0140 0.0188
C4 1.289 -3.492 -0.274 1.369 -3.560 -0.465 -0.0513 0.1481 0.0321 -0.0102
O5 -0.930 -2.175 -0.113 -0.813 -2.369 0.072 -0.0018 -0.1289 -0.0028 0.0121
C6 -0.520 0.034 0.770 -0.598 0.173 0.883 -0.0686 0.1306 -0.0173 0.0108
C7 -3.323 1.262 1.388 -3.172 1.253 1.359 -0.0206 -0.0097 -0.0039 -0.0015
C8 -5.575 -0.146 1.185 -5.288 -0.111 1.391 0.2171 0.0089 -0.0336 0.0278
S9 -3.274 4.810 2.216 -3.212 4.492 2.173 -0.0505 -0.0998 0.1429 0.0112
C10 -2.310 5.344 -0.448 -2.265 5.918 -0.784 0.0735 0.1683 -0.2287 0.0884
H11 9.294 -6.392 -2.088 9.291 -6.460 -1.984 0.1545 -0.0817 -0.0303 0.0010
H12 4.256 -0.990 0.449 4.073 -0.720 0.371 0.0092 0.0741 0.0273 0.0081
H13 1.095 -5.035 -0.989 1.035 -5.469 -1.108 -0.0320 -0.1865 -0.0746 0.0459
H14 0.336 0.189 2.507 0.520 0.271 2.620 0.0316 -0.0014 0.0405 0.0051
H15 0.556 0.971 -0.800 0.389 1.272 -0.564 -0.0074 0.0182 0.0219 0.0059
H16 -7.101 0.338 1.847 -7.082 0.780 1.776 -0.1605 0.0668 0.0615 0.0111
H17 -5.325 -2.067 1.093 -5.234 -2.122 1.044 0.0073 -0.0453 -0.0172 0.0020
H18 -0.318 5.348 -1.445 -0.347 5.405 -1.307 -0.0293 -0.0124 0.0366 0.0026
H19 -3.559 5.684 -2.159 -3.574 5.402 -2.279 0.0005 -0.0253 0.0210 0.0023
H20 -2.451 8.305 -0.431 -2.342 7.951 -0.485 0.0103 -0.0612 0.0040 0.0113

Sum of the work: 0.3111 hartree. Energy above the relaxed shape: 0.3402 hartree

**C=C/C=C(/Cl)C=O**

atom x y z x0 y0 z0 Fx Fy Fz work
C1 -3.094 3.114 -0.940 -3.317 2.714 -1.138 -0.1165 -0.1757 -0.0891 0.0570
C2 -1.722 1.046 -0.703 -1.790 0.728 -0.755 0.0229 -0.1248 -0.0357 0.0200
C3 0.797 0.730 0.307 0.590 1.039 0.556 -0.2226 0.3719 -0.0080 0.0795
C4 2.207 -0.837 0.888 2.303 -0.786 1.033 0.2244 0.0389 0.1367 0.0217
Cl5 4.995 -0.042 2.812 5.071 -0.033 2.624 -0.0195 -0.0061 -0.0146 0.0006
C6 2.007 -3.071 0.283 2.139 -3.493 0.338 0.0281 -0.3525 -0.0303 0.0754
O7 0.289 -4.434 -0.585 0.391 -4.437 -0.792 0.0119 0.0415 0.0004 0.0005
H8 -5.219 2.481 -2.194 -5.094 2.511 -2.120 0.0672 0.0342 0.0459 0.0064
H9 -2.657 4.780 -0.541 -2.810 4.582 -0.476 0.0358 0.1434 0.0369 -0.0157
H10 -2.080 -1.250 -1.420 -2.294 -1.132 -1.419 -0.0172 0.0733 0.0125 0.0062
H11 0.876 3.183 1.496 1.033 2.931 1.208 0.0183 -0.0675 -0.0320 0.0145
H12 3.804 -4.315 1.066 3.777 -4.624 0.943 -0.0329 0.0234 -0.0227 -0.0018

Sum of the work: 0.2642 hartree. Energy above the relaxed shape: 0.2635 hartree

**CS[C@H]1N[C@@H]1c1cccs1**

atom x y z x0 y0 z0 Fx Fy Fz work
C1 0.629 -6.237 -3.881 0.647 -6.240 -3.870 0.0355 -0.0091 0.0134 0.0004
S2 -0.910 -5.113 -1.115 -0.919 -5.094 -1.067 -0.0100 -0.0065 0.0117 0.0003
C3 0.155 -1.999 -1.078 0.160 -1.932 -1.127 0.0133 0.0200 -0.0100 0.0009
N4 -1.022 -0.066 -2.799 -1.049 -0.058 -2.777 -0.0006 -0.0078 0.0082 0.0001
C5 -1.535 0.019 -0.070 -1.532 0.031 -0.045 0.0030 0.0016 0.0118 0.0002
C6 -0.497 2.231 1.374 -0.517 2.232 1.327 -0.0086 -0.0127 -0.0055 0.0002
C7 -0.931 2.927 3.850 -0.949 2.899 3.786 -0.0168 -0.0253 -0.0134 0.0009
C8 0.365 5.091 4.557 0.420 5.090 4.520 0.0315 0.0102 -0.0408 0.0016
C9 1.895 5.992 2.587 1.859 6.030 2.598 -0.0170 -0.0044 0.0210 0.0003
S10 1.547 4.239 -0.096 1.546 4.288 -0.113 0.0042 0.0044 0.0028 0.0001
H11 0.069 -5.179 -5.479 0.030 -5.200 -5.531 -0.0067 0.0087 -0.0186 0.0005
H12 2.750 -6.121 -3.677 2.686 -6.094 -3.668 -0.0227 -0.0011 -0.0016 0.0007
H13 0.122 -8.215 -4.069 0.133 -8.218 -4.078 -0.0013 -0.0007 -0.0025 0.0000
H14 2.224 -1.750 -0.897 2.180 -1.673 -0.928 -0.0150 0.0000 -0.0003 0.0003
H15 -2.557 -0.873 -3.651 -2.546 -0.872 -3.660 0.0055 0.0013 0.0010 0.0000
H16 -3.371 -0.679 0.566 -3.350 -0.638 0.615 0.0039 0.0047 -0.0012 0.0001
H17 -2.201 1.825 5.025 -2.194 1.853 5.019 0.0026 0.0042 0.0006 0.0001
H18 0.338 5.943 6.329 0.332 5.928 6.379 -0.0023 0.0119 0.0268 0.0006
H19 3.086 7.635 2.676 3.061 7.671 2.618 0.0015 0.0007 -0.0033 0.0001

Sum of the work: 0.0075 hartree. Energy above the relaxed shape: 0.0075 hartree

**C#CC[C@H]1CC[C@H](Br)C1=O**

atom x y z x0 y0 z0 Fx Fy Fz work
C1 -0.530 -5.453 -0.580 -0.530 -5.453 -0.580 -0.0006 0.0008 0.0000 0.0000
C2 -1.791 -3.557 -0.637 -1.791 -3.557 -0.637 0.0028 0.0049 0.0011 0.0000
C3 -3.277 -1.227 -0.698 -3.277 -1.227 -0.698 -0.0041 0.0139 -0.0007 0.0000
C4 -1.797 1.254 -0.103 -1.696 1.126 -0.105 0.0723 -0.0844 0.0010 0.0091
C5 -0.142 0.989 2.348 -0.142 0.989 2.348 -0.0108 0.0115 -0.0043 0.0000
C6 2.617 0.609 1.509 2.617 0.609 1.509 -0.0031 -0.0004 -0.0028 0.0000
C7 2.813 2.001 -0.982 2.813 2.001 -0.982 -0.0013 -0.0027 0.0004 0.0000
Br8 3.036 5.656 -0.436 3.036 5.656 -0.436 -0.0005 -0.0008 -0.0002 0.0000
C9 0.246 1.569 -2.199 0.246 1.569 -2.199 -0.0124 0.0108 0.0013 0.0000
O10 -0.168 1.476 -4.434 -0.168 1.476 -4.434 0.0022 -0.0023 0.0011 0.0000
H11 0.557 -7.139 -0.553 0.557 -7.139 -0.553 0.0000 -0.0004 0.0000 0.0000
H12 -4.109 -1.006 -2.572 -4.109 -1.006 -2.572 -0.0007 -0.0016 0.0002 0.0000
H13 -4.818 -1.372 0.660 -4.818 -1.372 0.660 -0.0012 -0.0015 0.0000 0.0000
H14 -2.970 2.746 -0.100 -2.970 2.746 -0.100 -0.0429 0.0528 0.0011 0.0000
H15 -0.316 2.751 3.395 -0.316 2.751 3.395 0.0021 -0.0006 0.0028 0.0000
H16 -0.771 -0.543 3.566 -0.771 -0.543 3.566 -0.0013 -0.0003 -0.0011 0.0000
H17 3.985 1.251 2.899 3.985 1.251 2.899 -0.0005 0.0002 0.0003 0.0000
H18 2.955 -1.391 1.127 2.955 -1.391 1.127 0.0001 0.0002 -0.0001 0.0000
H19 4.378 1.514 -2.208 4.378 1.514 -2.208 0.0000 -0.0001 -0.0001 0.0000

Sum of the work: 0.0091 hartree. Energy above the relaxed shape: 0.0086 hartree